Computed enthalpies of homolysis (isolated molecules, 298.15 K, machine-learned potential, ±2 kJ/mol)

**Brc1ccc2cccc(Br)c2c1**

bond: radicals formed, enthalpy of homolysis (kJ/mol)
C-Br: [Br] + Brc1cccc2cc[c]cc12, 343.6
C-Br: Brc1ccc2ccc[c]c2c1 + [Br], 344.2
C-H: Brc1ccc2c[c]cc(Br)c2c1 + [H], 473.6
C-H: Brc1c[c]c2cccc(Br)c2c1 + [H], 474.2
C-H: Brc1ccc2[c]ccc(Br)c2c1 + [H], 476.0
C-H: Brc1ccc2cc[c]c(Br)c2c1 + [H], 476.6
C-H: Brc1[c]cc2cccc(Br)c2c1 + [H], 478.6
C-H: Brc1[c]c2c(Br)cccc2cc1 + [H], 479.1

**CC(=O)OC1CC(=O)N(C#N)C1**

C-O: CC([O])=O + N#CN1C[CH]CC1=O, 368.2
C-H: CC(=O)OC1[CH]N(C#N)C(=O)C1 + [H], 400.0
C-C: [CH3] + N#CN1CC(O[C]=O)CC1=O, 403.1
C-H: CC(=O)OC1[CH]C(=O)N(C#N)C1 + [H], 407.1
C-H: [CH2]C(=O)OC1CC(=O)N(C#N)C1 + [H], 412.4
C-H: CC(=O)O[C]1CC(=O)N(C#N)C1 + [H], 416.3
C-O: C[C]=O + N#CN1CC([O])CC1=O, 426.4
C-N: CC(=O)OC1C[N]C(=O)C1 + [C]#N, 486.2

**N#CCNc1cccc(C#N)c1**

C-N: [CH2]C#N + N#Cc1cccc([NH])c1, 269.8
C-H: N#C[CH]Nc1cccc(C#N)c1 + [H], 345.7
N-H: N#CC[N]c1cccc(C#N)c1 + [H], 379.6
C-N: N#CC[NH] + N#Cc1c[c]ccc1, 425.5
C-C: [C]#N + [CH2]Nc1cccc(C#N)c1, 452.0
C-H: N#CCNc1[c]ccc(C#N)c1 + [H], 472.2
C-H: N#CCNc1c[c]cc(C#N)c1 + [H], 474.8
C-H: N#CCNc1[c]c(C#N)ccc1 + [H], 478.6
C-H: N#CCNc1cc[c]c(C#N)c1 + [H], 484.0
C-C: N#CCNc1c[c]ccc1 + [C]#N, 558.3

**COC(=O)c1ccc2ccc(N(C)C)nc2c1**

C-N: C[N]c1ccc2ccc(C(=O)OC)cc2n1 + [CH3], 312.7
C-O: [CH3] + CN(C)c1ccc2ccc(C([O])=O)cc2n1, 364.7
C-H: [CH2]N(C)c1ccc2ccc(C(=O)OC)cc2n1 + [H], 378.3
C-N: COC(=O)c1ccc2cc[c]nc2c1 + C[N]C, 403.1
C-H: [CH2]OC(=O)c1ccc2ccc(N(C)C)nc2c1 + [H], 414.4
C-O: C[O] + CN(C)c1ccc2ccc([C]=O)cc2n1, 418.8
C-C: CO[C]=O + CN(C)c1ccc2cc[c]cc2n1, 450.3
C-H: COC(=O)c1ccc2c[c]c(N(C)C)nc2c1 + [H], 462.2
C-H: COC(=O)c1ccc2[c]cc(N(C)C)nc2c1 + [H], 470.2
C-H: COC(=O)c1c[c]c2ccc(N(C)C)nc2c1 + [H], 471.9
C-H: COC(=O)c1[c]cc2ccc(N(C)C)nc2c1 + [H], 479.0
C-H: COC(=O)c1[c]c2nc(N(C)C)ccc2cc1 + [H], 483.3